Relaxed molecules, computed positions (Å). Atoms in the order of the SMILES, hydrogens last

# O=C1N[C@@H]([C@@H]2CO2)[C@H]1Cl

Angles: O1–C2–N3 134°, O1–C2–C8 136°, N3–C2–C8 90°, C2–N3–C4 97°, N3–C4–C5 114°, N3–C4–C8 87°, C5–C4–C8 117°, C4–C5–C6 122°, C4–C5–O7 114°, C6–C5–O7 60°, C5–C6–O7 59°, C5–O7–C6 61°, C2–C8–C4 86°, C2–C8–Cl9 116°, C4–C8–Cl9 118°

atom x y z
O1 1.368 -0.831 -2.499
C2 1.018 -0.197 -1.547
N3 -0.066 0.595 -1.279
C4 0.259 0.857 0.117
C5 -0.701 0.255 1.103
C6 -1.529 -0.893 0.765
O7 -2.076 0.434 0.764
C8 1.588 0.089 -0.138
Cl9 1.929 -1.323 0.856
H10 -0.883 0.824 -1.820
H11 0.405 1.915 0.336
H12 -0.463 0.435 2.146
H13 -1.435 -1.347 -0.213
H14 -1.886 -1.533 1.560
H15 2.471 0.719 -0.152

# C#CCC[C@@H](O)[C@H](O)[S@@](C)=O

Angles: C1–C2–C3 178°, C2–C3–C4 112°, C3–C4–C5 112°, C4–C5–O6 108°, C4–C5–C7 111°, O6–C5–C7 108°, C5–C7–O8 111°, C5–C7–S9 110°, O8–C7–S9 108°, C7–S9–C10 97°, C7–S9–O11 106°, C10–S9–O11 106°

atom x y z
C1 2.421 -0.362 2.492
C2 1.320 -0.835 2.372
C3 -0.030 -1.370 2.196
C4 -0.895 -0.466 1.317
C5 -0.359 -0.381 -0.099
O6 -0.438 -1.674 -0.673
C7 -1.193 0.574 -0.958
O8 -2.429 0.013 -1.271
S9 -0.300 0.927 -2.535
C10 0.887 2.096 -1.867
O11 0.471 -0.314 -2.863
H12 3.400 0.035 2.609
H13 0.031 -2.359 1.742
H14 -0.498 -1.487 3.174
H15 -0.932 0.537 1.746
H16 -1.913 -0.855 1.285
H17 0.681 -0.045 -0.069
H18 0.037 -1.610 -1.518
H19 -1.355 1.539 -0.474
H20 -2.269 -0.940 -1.333
H21 0.360 2.991 -1.540
H22 1.563 2.342 -2.682
H23 1.444 1.644 -1.049

# CS(=O)(=O)/C=C\[C@@H]1C[C@H]1CCl

Angles: C1–S2–O3 108°, C1–S2–O4 108°, C1–S2–C5 103°, O3–S2–O4 120°, O3–S2–C5 107°, O4–S2–C5 110°, S2–C5–C6 127°, C5–C6–C7 129°, C6–C7–C8 118°, C6–C7–C9 117°, C8–C7–C9 59°, C7–C8–C9 61°, C7–C9–C8 61°, C7–C9–C10 117°, C8–C9–C10 120°, C9–C10–Cl11 111°

atom x y z
C1 1.256 -0.567 3.202
S2 -0.292 -0.765 2.373
O3 -1.305 -0.910 3.375
O4 -0.121 -1.778 1.371
C5 -0.549 0.798 1.619
C6 -0.375 1.097 0.326
C7 0.097 0.249 -0.770
C8 0.787 0.920 -1.939
C9 -0.597 0.403 -2.111
C10 -0.831 -0.845 -2.895
Cl11 -0.938 -0.491 -4.648
H12 1.185 0.267 3.894
H13 1.424 -1.495 3.743
H14 2.036 -0.406 2.464
H15 -0.919 1.536 2.317
H16 -0.626 2.115 0.039
H17 0.414 -0.748 -0.513
H18 0.928 1.990 -1.891
H19 1.591 0.371 -2.408
H20 -1.392 1.135 -2.160
H21 -0.012 -1.547 -2.767
H22 -1.763 -1.329 -2.619

# Cc1ccc([C@@H](C#N)CC(N)=O)cc1

Angles: C1–C2–C3 121°, C1–C2–C14 121°, C3–C2–C14 118°, C2–C3–C4 121°, C3–C4–C5 120°, C4–C5–C6 120°, C4–C5–C13 119°, C6–C5–C13 121°, C5–C6–C7 112°, C5–C6–C9 111°, C7–C6–C9 109°, C6–C7–N8 178°, C6–C9–C10 110°, C9–C10–N11 116°, C9–C10–O12 122°, N11–C10–O12 123°, C5–C13–C14 120°, C2–C14–C13 121°

atom x y z
C1 1.886 0.054 -3.477
C2 1.391 0.209 -2.067
C3 1.599 -0.796 -1.122
C4 1.117 -0.673 0.175
C5 0.414 0.468 0.558
C6 -0.169 0.558 1.954
C7 -0.142 1.933 2.461
N8 -0.161 3.023 2.847
C9 -1.616 0.039 1.990
C10 -1.635 -1.461 1.767
N11 -2.647 -1.924 0.996
O12 -0.811 -2.195 2.279
C13 0.213 1.482 -0.375
C14 0.696 1.350 -1.672
H15 1.163 -0.496 -4.081
H16 2.825 -0.496 -3.506
H17 2.041 1.023 -3.948
H18 2.149 -1.684 -1.402
H19 1.277 -1.466 0.893
H20 0.418 -0.063 2.632
H21 -2.052 0.226 2.973
H22 -2.215 0.566 1.249
H23 -2.703 -2.911 0.824
H24 -3.274 -1.305 0.520
H25 -0.304 2.388 -0.085
H26 0.540 2.151 -2.382

# CC(=O)O[C@@H]1C=C(C(C)C)C1

Angles: C1–C2–O3 125°, C1–C2–O4 111°, O3–C2–O4 123°, C2–O4–C5 115°, O4–C5–C6 113°, O4–C5–C11 116°, C6–C5–C11 87°, C5–C6–C7 94°, C6–C7–C8 135°, C6–C7–C11 94°, C8–C7–C11 131°, C7–C8–C9 110°, C7–C8–C10 111°, C9–C8–C10 111°, C5–C11–C7 85°

atom x y z
C1 -3.358 -2.774 -0.030
C2 -1.872 -2.625 -0.168
O3 -1.162 -3.310 -0.859
O4 -1.416 -1.605 0.581
C5 -0.001 -1.388 0.500
C6 0.442 -0.157 1.236
C7 0.939 0.427 0.132
C8 1.673 1.692 -0.147
C9 0.925 2.512 -1.198
C10 1.897 2.497 1.126
C11 0.501 -0.695 -0.795
H12 -3.626 -2.872 1.020
H13 -3.686 -3.643 -0.587
H14 -3.848 -1.880 -0.413
H15 0.511 -2.318 0.740
H16 0.405 0.115 2.281
H17 2.646 1.417 -0.569
H18 0.759 1.936 -2.107
H19 1.489 3.406 -1.459
H20 -0.047 2.823 -0.812
H21 2.453 3.410 0.912
H22 2.456 1.922 1.864
H23 0.941 2.779 1.568
H24 -0.308 -0.446 -1.479
H25 1.285 -1.222 -1.338

# CP(C)C(=O)CCC(=O)F

Angles: C1–P2–C3 101°, C1–P2–C4 98°, C3–P2–C4 99°, P2–C4–O5 122°, P2–C4–C6 118°, O5–C4–C6 121°, C4–C6–C7 111°, C6–C7–C8 111°, C7–C8–O9 128°, C7–C8–F10 111°, O9–C8–F10 120°

atom x y z
C1 0.325 0.324 -2.824
P2 -0.958 -0.263 -1.663
C3 -0.245 -1.880 -1.141
C4 -0.466 0.762 -0.199
O5 0.198 1.771 -0.320
C6 -1.017 0.357 1.160
C7 -0.173 0.921 2.286
C8 1.186 0.294 2.303
O9 1.608 -0.568 1.609
F10 1.955 0.830 3.270
H11 1.320 0.268 -2.385
H12 0.117 1.357 -3.092
H13 0.285 -0.285 -3.727
H14 -0.197 -2.514 -2.026
H15 -0.899 -2.369 -0.423
H16 0.751 -1.778 -0.714
H17 -1.090 -0.727 1.228
H18 -2.033 0.753 1.219
H19 -0.629 0.753 3.262
H20 -0.034 1.995 2.172